**Isomers (computed, gas phase, 298.15 K)**

**C13H18N2O4 (±3 kJ/mol)**

isomer	ΔH relative to the lowest isomer listed (kJ/mol)
CC(=O)n1c(C=O)ccc1[C@H](CCO)CC/C=N/O	234.9
CC(C)(C)[C@H]1Cc2cc[nH]c2[C@](C(=O)O)([N+](=O)[O-])C1	204.9
C#C[C@]1(NC(C)=O)COC[C@](NC(C)=O)(C(C)=O)C1	139.4
CNc1cc(C(=O)OC)ccc1OCCNC(C)=O	0.0

**C8H13NO3 (±0.9 kJ/mol)**

isomer	ΔH relative to the lowest isomer listed (kJ/mol)
C=CO[C@H](/C=C\[N+](=O)[O-])C(C)C	5.7
C=CO[C@H](/C=C/[N+](=O)[O-])C(C)C	0.0

**C15H20N4O3Si (±1.4 kJ/mol)**

isomer	ΔH relative to the lowest isomer listed (kJ/mol)
C[Si](C)(C/C=C/c1cn[nH]c1)c1noc(OC(=O)C2CCC2)n1	2.7
C[Si](C)(C/C=C\c1cn[nH]c1)c1noc(OC(=O)C2CCC2)n1	0.0

**C3H4FN (±1 kJ/mol)**

isomer	ΔH relative to the lowest isomer listed (kJ/mol)
N[C@H]1C=C1F	31.8
C=C/C=N/F	0.0

**C9H19NS (±0.9 kJ/mol)**

isomer	ΔH relative to the lowest isomer listed (kJ/mol)
CS[C@H]1CCC[C@H](C(C)C)N1	8.3
CS[C@H]1CCC[C@@H](C(C)C)N1	0.0

**C9H8ClN3 (±2 kJ/mol)**

isomer	ΔH relative to the lowest isomer listed (kJ/mol)
NCc1cc2ccnnc2cc1Cl	90.8
NNc1ccc2ncc(Cl)cc2c1	66.9
Clc1ccc(Cn2cncn2)cc1	33.4
Nc1ccc(-c2cc(Cl)[nH]n2)cc1	27.0
Clc1ccccc1Nc1c[nH]cn1	0.0

**C11H11NOS (±1 kJ/mol)**

isomer	ΔH relative to the lowest isomer listed (kJ/mol)
C=CO[C@H](/C=C\CC#N)c1cccs1	8.7
C=CO[C@H](/C=C/CC#N)c1cccs1	0.0

**C14H13NO3 (±1.2 kJ/mol)**

isomer	ΔH relative to the lowest isomer listed (kJ/mol)
CC(=O)CCOC(=O)/C=C\c1ccc(C#N)cc1	10.0
CC(=O)CCOC(=O)/C=C/c1ccc(C#N)cc1	0.0